Acidities of COC(=O)C1CC(=O)N(C)C1, computed (isolated molecules, 298.15 K, machine-learned potential, ±2 kJ/mol):

{"ion_formed": "COC(=O)[C-]1CC(=O)N(C)C1", "atom": "C", "deprotonation_enthalpy_kj_per_mol": 1509.4}
{"ion_formed": "COC(=O)C1[CH-]C(=O)N(C)C1", "atom": "C", "deprotonation_enthalpy_kj_per_mol": 1545.8}